## Reaction thermochemistry, computed (isolated molecules, 298.15 K, ±0.8 kcal/mol)

reaction	type	heat of reaction (kcal/mol)	ΔG (kcal/mol)
CC#CC(CC(C)C)OC(C)=O + chlorine, ClCl → CC#CC(OC(C)=O)C(Cl)C(C)C + hydrogen chloride, Cl	chlorination of a saturated carbon	-29.3	-28.2
CC#CC(CC(C)C)OC(C)=O + water, O → CC#CC(O)CC(C)C + acetic acid, CC(=O)O	hydrolysis of the C(=O)-O bond	3.1	1.6
CC#CC(CC(C)C)OC(C)=O + methane, C → ethane, CC + CC#CC(CC(C)C)OC=O	exchange of groups with methane	10.1	9.9
CC#CC(CC(C)C)OC(C)=O + hydrogen, [H][H] → CC=CC(CC(C)C)OC(C)=O	hydrogenation of the C#C bond to C=C	-41.3	-31.5
CC#CC(Cc1ccc(N)cc1)OC(C)=O + chlorine, ClCl → CC#CC(Cc1ccc(N)c(Cl)c1)OC(C)=O + hydrogen chloride, Cl	chlorination of the aromatic ring	-30.9	-29.9
CC#CC(Cc1ccc(N)cc1)OC(C)=O + water, O → CC#CC(O)Cc1ccc(N)cc1 + acetic acid, CC(=O)O	hydrolysis of the C(=O)-O bond	2.4	1.0
CC#CC(Cc1ccc(N)cc1)OC(C)=O + chlorine, ClCl → CC#CC(Cc1ccc(N)cc1Cl)OC(C)=O + hydrogen chloride, Cl	chlorination of the aromatic ring	-30.0	-29.0
CC#CC(Cc1ccc(N)cc1)OC(C)=O + chlorine, ClCl → CC#CC(Cl)(Cc1ccc(N)cc1)OC(C)=O + hydrogen chloride, Cl	chlorination of a saturated carbon	-25.7	-24.3
CC#CC(Cc1ccco1)OC(C)=O + nitric acid, O[N+](=O)[O-] → CC#CC(Cc1ccc([N+](=O)[O-])o1)OC(C)=O + water, O	nitration of the aromatic ring with nitric acid	-26.1	-24.2
CC#CC(Cc1ccco1)OC(C)=O + water, O → CC#CC(O)Cc1ccco1 + acetic acid, CC(=O)O	hydrolysis of the C(=O)-O bond	2.6	1.4
CC#CC(Cc1ccco1)OC(C)=O + chlorine, ClCl → CC#CC(Cc1occc1Cl)OC(C)=O + hydrogen chloride, Cl	chlorination of the aromatic ring	-27.5	-26.5
CC#CC(Cc1ccco1)OC(C)=O + methane, C → CC#CCOC(C)=O + 2-ethylfuran, CCc1ccco1	exchange of groups with methane	6.3	3.2